Reaction thermochemistry, computed (isolated molecules, 298.15 K, from a machine-learned potential, ±2 kJ/mol)

reaction	type	heat of reaction (kJ/mol)
CSC(=O)C(F)Cl + Cl -> CSC(=O)CF + ClCl	reverse of the chlorination of a saturated carbon	113
CCN(C)C + CSC=O -> CSC(=O)CN(C)C + C	reverse of the exchange of groups with methane	-40
CC(=O)NCC(=O)S(C)=O + O -> CSC(=O)CNC(C)=O + OO	reverse of the oxidation of the sulfur atom with hydrogen peroxide	173
CP(C)CC(=O)SCCl + Cl -> CSC(=O)CP(C)C + ClCl	reverse of the chlorination of a saturated carbon	102
CS(=O)C(=O)CS(C)(=O)=O + O -> CSC(=O)CS(C)(=O)=O + OO	reverse of the oxidation of the sulfur atom with hydrogen peroxide	173
CSC(=O)CS(C)=O + O -> CSCC(=O)SC + OO	reverse of the oxidation of the sulfur atom with hydrogen peroxide	213
CCCl + CSCSC=O -> CSCSC(=O)CCl + C	reverse of the exchange of groups with methane	-19
CC(=O)SCS(C)=O + O -> CSCSC(C)=O + OO	reverse of the oxidation of the sulfur atom with hydrogen peroxide	217
N#CCS(=O)C(=O)CCF + O -> N#CCSC(=O)CCF + OO	reverse of the oxidation of the sulfur atom with hydrogen peroxide	170
CC(=O)SCB(O)O + CN -> NCC(=O)SCB(O)O + C	reverse of the exchange of groups with methane	-12
CCC(=O)SCN + O=CO -> NCSC(=O)CC(=O)O + C	reverse of the exchange of groups with methane	-25
C=CC(=O)SCBr + O -> O=C(CCO)SCBr	reverse of the loss of water	-42